Bond dissociation enthalpies, computed (isolated molecules, 298.15 K, ±2 kJ/mol)

Fc1ccc(C2CSCS2)cc1:

| bond | radicals formed | bond dissociation enthalpy (kJ/mol) |
| --- | --- | --- |
| C-F | fluorine atom, [F] + [c]1ccc(C2CSCS2)cc1 | 530 |
| C-H | Fc1[c]cc(C2CSCS2)cc1 + hydrogen atom, [H] | 482 |
| C-H | Fc1c[c]c(C2CSCS2)cc1 + hydrogen atom, [H] | 470 |
| C-C | Fc1cc[c]cc1 + [CH]1CSCS1 | 396 |
| C-H | Fc1ccc(C2[CH]SCS2)cc1 + hydrogen atom, [H] | 380 |
| C-H | Fc1ccc(C2CS[CH]S2)cc1 + hydrogen atom, [H] | 362 |
| C-H | Fc1ccc([C]2CSCS2)cc1 + hydrogen atom, [H] | 343 |

C#CCN=Cc1ccco1:

| bond | radicals formed | bond dissociation enthalpy (kJ/mol) |
| --- | --- | --- |
| C-H | [C]#CCN=Cc1ccco1 + hydrogen atom, [H] | 558 |
| C-H | C#CCN=Cc1[c]cco1 + hydrogen atom, [H] | 506 |
| C-H | C#CCN=Cc1c[c]co1 + hydrogen atom, [H] | 502 |
| C-H | C#CCN=Cc1cc[c]o1 + hydrogen atom, [H] | 502 |
| C-C | [CH]=NCC#C + [c]1ccco1 | 478 |
| C-C | [C]#C + [CH2]N=Cc1ccco1 | 435 |
| C-H | C#CCN=[C]c1ccco1 + hydrogen atom, [H] | 414 |
| C-H | C#C[CH]N=Cc1ccco1 + hydrogen atom, [H] | 313 |
| C-N | C#C[CH2] + [N]=Cc1ccco1 | 267 |

COC(CSC)OC:

| bond | radicals formed | bond dissociation enthalpy (kJ/mol) |
| --- | --- | --- |
| C-H | [CH2]OC(CSC)OC + hydrogen atom, [H] | 402 |
| C-H | CO[C](CSC)OC + hydrogen atom, [H] | 395 |
| C-H | [CH2]SCC(OC)OC + hydrogen atom, [H] | 394 |
| C-H | COC([CH]SC)OC + hydrogen atom, [H] | 389 |
| C-O | methoxy radical, C[O] + CO[CH]CSC | 364 |
| C-O | methyl radical, [CH3] + COC([O])CSC | 346 |
| C-C | CO[CH]OC + [CH2]SC | 338 |
| C-S | COC(C[S])OC + methyl radical, [CH3] | 310 |
| C-S | [CH2]C(OC)OC + C[S] | 308 |

CCc1ccc2cc(C(C)=O)oc2c1:

| bond | radicals formed | bond dissociation enthalpy (kJ/mol) |
| --- | --- | --- |
| C-H | CCc1ccc2[c]c(C(C)=O)oc2c1 + hydrogen atom, [H] | 506 |
| C-H | CCc1[c]c2oc(C(C)=O)cc2cc1 + hydrogen atom, [H] | 481 |
| C-H | CCc1c[c]c2cc(C(C)=O)oc2c1 + hydrogen atom, [H] | 475 |
| C-H | CCc1[c]cc2cc(C(C)=O)oc2c1 + hydrogen atom, [H] | 473 |
| C-C | CCc1ccc2c[c]oc2c1 + acetyl radical, C[C]=O | 444 |
| C-C | ethyl radical, [CH2]C + CC(=O)c1cc2cc[c]cc2o1 | 430 |
| C-H | [CH2]Cc1ccc2cc(C(C)=O)oc2c1 + hydrogen atom, [H] | 426 |
| C-H | [CH2]C(=O)c1cc2ccc(CC)cc2o1 + hydrogen atom, [H] | 401 |
| C-C | CCc1ccc2cc([C]=O)oc2c1 + methyl radical, [CH3] | 364 |
| C-H | C[CH]c1ccc2cc(C(C)=O)oc2c1 + hydrogen atom, [H] | 359 |
| C-C | methyl radical, [CH3] + [CH2]c1ccc2cc(C(C)=O)oc2c1 | 319 |